## Bonds broken and formed, computed (isolated molecules, 298.15 K, bond dissociation enthalpies in kJ/mol, ±2 kJ/mol)

COC(=O)c1ccc(C(=O)OC)s1 + OO -> COC(=O)c1ccc(O)s1 + COC(=O)O; broken C-C in COC(=O)c1ccc(C(=O)OC)s1 466.7, O-O in OO 209.5; formed C-O in COC(=O)c1ccc(O)s1 465.7, C-O in COC(=O)O 468.3; ΔH 676.2 - 934.0 = -257.8 kJ/mol

COC(=O)c1ccc(C2CC2)s1 + OO -> COC(=O)c1ccc(O)s1 + OC1CC1; broken C-C in COC(=O)c1ccc(C2CC2)s1 491.1, O-O in OO 209.5; formed C-O in COC(=O)c1ccc(O)s1 465.7, C-O in OC1CC1 429.6; ΔH 700.6 - 895.3 = -194.7 kJ/mol

COC(=O)c1ccc(CO)s1 + C -> COC(=O)c1ccc(C)s1 + CO; broken C-C in COC(=O)c1ccc(CO)s1 433.9, C-H in C 438.0; formed C-C in COC(=O)c1ccc(C)s1 453.0, C-H in CO 401.6; ΔH 871.9 - 854.6 = 17.3 kJ/mol